## Calculated conformers (gas phase, atoms numbered as in the SMILES, hydrogens last, ±0.4 kJ/mol)

### CC(=O)N[C@H]1CCC(=O)[C@@H](O)C1

conformer: shape | ΔE (kJ/mol)
1: C1-C2-N4-C5 -178°; C2-N4-C5-C6 77°; C8-C10-O11-H23 -4°; hydrogen bond O11-H···O9 2.02 Å | 0.0
2: C1-C2-N4-C5 174°; C2-N4-C5-C6 153°; C8-C10-O11-H23 -4°; hydrogen bond O11-H···O9 2.03 Å | 3.0
3: C1-C2-N4-C5 -176°; C2-N4-C5-C6 -63°; C8-C10-O11-H23 -2°; hydrogen bond O11-H···O9 2.03 Å | 9.3
4: C1-C2-N4-C5 -178°; C2-N4-C5-C6 78°; C8-C10-O11-H23 -67°; hydrogen bond N4-H···O11 2.10 Å | 10.2
5: C1-C2-N4-C5 -15°; C2-N4-C5-C6 152°; C8-C10-O11-H23 -3°; hydrogen bond O11-H···O9 2.04 Å | 15.8

### COCCOCOCS

1: C1-O2-C3-C4 176°; O2-C3-C4-O5 -71°; C3-C4-O5-C6 158°; C4-O5-C6-O7 -66°; O5-C6-O7-C8 -53° | 0.0
2: C1-O2-C3-C4 176°; O2-C3-C4-O5 -70°; C3-C4-O5-C6 180°; C4-O5-C6-O7 -69°; O5-C6-O7-C8 -64° | 1.0
3: C1-O2-C3-C4 -176°; O2-C3-C4-O5 70°; C3-C4-O5-C6 -96°; C4-O5-C6-O7 -72°; O5-C6-O7-C8 -58° | 3.3
4: C1-O2-C3-C4 -64°; O2-C3-C4-O5 -49°; C3-C4-O5-C6 -79°; C4-O5-C6-O7 73°; O5-C6-O7-C8 64° | 6.4
5: C1-O2-C3-C4 178°; O2-C3-C4-O5 179°; C3-C4-O5-C6 -92°; C4-O5-C6-O7 -72°; O5-C6-O7-C8 -64° | 6.7

### trifluoromethylcyclobutane, FC(F)(F)C1CCC1

1: F1-C2-C5-C6 52° | 0.0
2: F1-C2-C5-C6 50° | 2.3

### CC#CN1C[C@H]1Cc1ccccc1

1: C5-C6-C7-C8 152°; C6-C7-C8-C9 108° | 0.0
2: C5-C6-C7-C8 164°; C6-C7-C8-C9 117° | 4.4
3: C5-C6-C7-C8 164°; C6-C7-C8-C9 103° | 4.7
4: C5-C6-C7-C8 -89°; C6-C7-C8-C9 -85° | 5.2
5: C5-C6-C7-C8 -92°; C6-C7-C8-C9 -94° | 5.2

### C[S@](=O)C=C=Cc1ccc(C#N)cc1

1: C1-S2-C4-C5 -123°; C5-C6-C7-C8 6° | 0.0
2: C1-S2-C4-C5 -4°; C5-C6-C7-C8 -180° | 1.1
3: C1-S2-C4-C5 -119°; C5-C6-C7-C8 -2° | 1.6
4: C1-S2-C4-C5 -65°; C5-C6-C7-C8 2° | 4.4

### NS(=O)(=O)[C@H]1O[C@@](C(=O)Nc2cscn2)([N+](=O)[O-])CC[C@@H]1CO

1: H24-N1-S2-O3 -106°; N1-S2-C5-O6 55°; O6-C7-C8-O9 152°; C7-C8-N10-C11 -174°; C8-N10-C11-C12 -3°; hydrogen bond N1-H···O17 2.20 Å; hydrogen bond N10-H···O23 2.15 Å | 0.0
2: H24-N1-S2-O3 -116°; N1-S2-C5-O6 -76°; O6-C7-C8-O9 -144°; C7-C8-N10-C11 178°; C8-N10-C11-C12 1°; S2 on C5 equatorial; C8 on C7 axial; N16 on C7 equatorial; C22 on C21 equatorial; hydrogen bond O23-H···O3 1.95 Å | 6.9
3: H24-N1-S2-O3 21°; N1-S2-C5-O6 54°; O6-C7-C8-O9 -160°; C7-C8-N10-C11 177°; C8-N10-C11-C12 -2°; hydrogen bond N1-H···O17 2.18 Å | 7.4
4: H24-N1-S2-O3 133°; N1-S2-C5-O6 54°; O6-C7-C8-O9 -179°; C7-C8-N10-C11 -178°; C8-N10-C11-C12 -2° | 9.6
5: H24-N1-S2-O3 -175°; N1-S2-C5-O6 51°; O6-C7-C8-O9 -25°; C7-C8-N10-C11 175°; C8-N10-C11-C12 2°; hydrogen bond N1-H···O17 2.11 Å; hydrogen bond N10-H···O18 2.08 Å | 10.2